## Enthalpies of homolysis (calculated, gas phase, 298.15 K, machine-learned potential, ±0.5 kcal/mol)

### C#CCc1nccc(C(N)=O)n1

{"bond": "C-C", "radicals_formed": "[C]#C + [CH2]c1nccc(C(N)=O)n1", "enthalpy_of_homolysis_kcal_per_mol": 113.5}
{"bond": "C-C", "radicals_formed": "C#C[CH2] + NC(=O)c1ccn[c]n1", "enthalpy_of_homolysis_kcal_per_mol": 89.5}
{"bond": "C-C", "radicals_formed": "C#CCc1n[c]ccn1 + N[C]=O", "enthalpy_of_homolysis_kcal_per_mol": 98.6}
{"bond": "C-N", "radicals_formed": "C#CCc1nccc([C]=O)n1 + [NH2]", "enthalpy_of_homolysis_kcal_per_mol": 106.3}
{"bond": "C-H", "radicals_formed": "[C]#CCc1nccc(C(N)=O)n1 + [H]", "enthalpy_of_homolysis_kcal_per_mol": 133.6}
{"bond": "C-H", "radicals_formed": "C#C[CH]c1nccc(C(N)=O)n1 + [H]", "enthalpy_of_homolysis_kcal_per_mol": 81.4}
{"bond": "C-H", "radicals_formed": "C#CCc1n[c]cc(C(N)=O)n1 + [H]", "enthalpy_of_homolysis_kcal_per_mol": 107.0}
{"bond": "C-H", "radicals_formed": "C#CCc1nc[c]c(C(N)=O)n1 + [H]", "enthalpy_of_homolysis_kcal_per_mol": 117.1}
{"bond": "N-H", "radicals_formed": "C#CCc1nccc(C([NH])=O)n1 + [H]", "enthalpy_of_homolysis_kcal_per_mol": 117.0}

### C#Cc1ccnc(-c2ccc(C#N)cc2)n1

{"bond": "C-C", "radicals_formed": "[C]#C + N#Cc1ccc(-c2n[c]ccn2)cc1", "enthalpy_of_homolysis_kcal_per_mol": 132.1}
{"bond": "C-C", "radicals_formed": "C#Cc1ccn[c]n1 + N#Cc1cc[c]cc1", "enthalpy_of_homolysis_kcal_per_mol": 118.5}
{"bond": "C-C", "radicals_formed": "C#Cc1ccnc(-c2cc[c]cc2)n1 + [C]#N", "enthalpy_of_homolysis_kcal_per_mol": 133.8}
{"bond": "C-H", "radicals_formed": "[C]#Cc1ccnc(-c2ccc(C#N)cc2)n1 + [H]", "enthalpy_of_homolysis_kcal_per_mol": 133.9}
{"bond": "C-H", "radicals_formed": "C#Cc1[c]cnc(-c2ccc(C#N)cc2)n1 + [H]", "enthalpy_of_homolysis_kcal_per_mol": 115.8}
{"bond": "C-H", "radicals_formed": "C#Cc1c[c]nc(-c2ccc(C#N)cc2)n1 + [H]", "enthalpy_of_homolysis_kcal_per_mol": 107.1}
{"bond": "C-H", "radicals_formed": "C#Cc1ccnc(-c2[c]cc(C#N)cc2)n1 + [H]", "enthalpy_of_homolysis_kcal_per_mol": 114.6}
{"bond": "C-H", "radicals_formed": "C#Cc1ccnc(-c2c[c]c(C#N)cc2)n1 + [H]", "enthalpy_of_homolysis_kcal_per_mol": 114.5}

### C#Cc1ccnc(-c2ccco2)n1

{"bond": "C-C", "radicals_formed": "[C]#C + [c]1ccnc(-c2ccco2)n1", "enthalpy_of_homolysis_kcal_per_mol": 131.9}
{"bond": "C-C", "radicals_formed": "C#Cc1ccn[c]n1 + [c]1ccco1", "enthalpy_of_homolysis_kcal_per_mol": 124.6}
{"bond": "C-H", "radicals_formed": "[C]#Cc1ccnc(-c2ccco2)n1 + [H]", "enthalpy_of_homolysis_kcal_per_mol": 133.8}
{"bond": "C-H", "radicals_formed": "C#Cc1[c]cnc(-c2ccco2)n1 + [H]", "enthalpy_of_homolysis_kcal_per_mol": 115.6}
{"bond": "C-H", "radicals_formed": "C#Cc1c[c]nc(-c2ccco2)n1 + [H]", "enthalpy_of_homolysis_kcal_per_mol": 106.9}
{"bond": "C-H", "radicals_formed": "C#Cc1ccnc(-c2[c]cco2)n1 + [H]", "enthalpy_of_homolysis_kcal_per_mol": 120.9}
{"bond": "C-H", "radicals_formed": "C#Cc1ccnc(-c2c[c]co2)n1 + [H]", "enthalpy_of_homolysis_kcal_per_mol": 120.0}
{"bond": "C-H", "radicals_formed": "C#Cc1ccnc(-c2cc[c]o2)n1 + [H]", "enthalpy_of_homolysis_kcal_per_mol": 119.7}

### C#Cc1ccnc(Br)n1

{"bond": "C-C", "radicals_formed": "[C]#C + Brc1n[c]ccn1", "enthalpy_of_homolysis_kcal_per_mol": 132.6}
{"bond": "C-Br", "radicals_formed": "C#Cc1ccn[c]n1 + [Br]", "enthalpy_of_homolysis_kcal_per_mol": 77.5}
{"bond": "C-H", "radicals_formed": "[C]#Cc1ccnc(Br)n1 + [H]", "enthalpy_of_homolysis_kcal_per_mol": 134.2}
{"bond": "C-H", "radicals_formed": "C#Cc1[c]cnc(Br)n1 + [H]", "enthalpy_of_homolysis_kcal_per_mol": 116.0}
{"bond": "C-H", "radicals_formed": "C#Cc1c[c]nc(Br)n1 + [H]", "enthalpy_of_homolysis_kcal_per_mol": 107.9}

### C#Cc1ccnc(C2CC2)n1

{"bond": "C-C", "radicals_formed": "[C]#C + [c]1ccnc(C2CC2)n1", "enthalpy_of_homolysis_kcal_per_mol": 131.7}
{"bond": "C-C", "radicals_formed": "C#Cc1ccn[c]n1 + [CH]1CC1", "enthalpy_of_homolysis_kcal_per_mol": 114.1}
{"bond": "C-H", "radicals_formed": "[C]#Cc1ccnc(C2CC2)n1 + [H]", "enthalpy_of_homolysis_kcal_per_mol": 133.7}
{"bond": "C-H", "radicals_formed": "C#Cc1[c]cnc(C2CC2)n1 + [H]", "enthalpy_of_homolysis_kcal_per_mol": 120.1}
{"bond": "C-H", "radicals_formed": "C#Cc1c[c]nc(C2CC2)n1 + [H]", "enthalpy_of_homolysis_kcal_per_mol": 106.6}
{"bond": "C-H", "radicals_formed": "C#Cc1ccnc([C]2CC2)n1 + [H]", "enthalpy_of_homolysis_kcal_per_mol": 103.5}
{"bond": "C-H", "radicals_formed": "C#Cc1ccnc(C2[CH]C2)n1 + [H]", "enthalpy_of_homolysis_kcal_per_mol": 109.1}

### C#Cc1ccnc(CCl)n1

{"bond": "C-C", "radicals_formed": "[C]#C + ClCc1n[c]ccn1", "enthalpy_of_homolysis_kcal_per_mol": 132.2}
{"bond": "C-C", "radicals_formed": "C#Cc1ccn[c]n1 + [CH2]Cl", "enthalpy_of_homolysis_kcal_per_mol": 98.3}
{"bond": "C-Cl", "radicals_formed": "C#Cc1ccnc([CH2])n1 + [Cl]", "enthalpy_of_homolysis_kcal_per_mol": 72.4}
{"bond": "C-H", "radicals_formed": "[C]#Cc1ccnc(CCl)n1 + [H]", "enthalpy_of_homolysis_kcal_per_mol": 134.0}
{"bond": "C-H", "radicals_formed": "C#Cc1[c]cnc(CCl)n1 + [H]", "enthalpy_of_homolysis_kcal_per_mol": 115.5}
{"bond": "C-H", "radicals_formed": "C#Cc1c[c]nc(CCl)n1 + [H]", "enthalpy_of_homolysis_kcal_per_mol": 107.4}
{"bond": "C-H", "radicals_formed": "C#Cc1ccnc([CH]Cl)n1 + [H]", "enthalpy_of_homolysis_kcal_per_mol": 88.2}

### C#Cc1ccnc(CN)n1

{"bond": "C-C", "radicals_formed": "[C]#C + NCc1n[c]ccn1", "enthalpy_of_homolysis_kcal_per_mol": 131.8}
{"bond": "C-C", "radicals_formed": "C#Cc1ccn[c]n1 + [CH2]N", "enthalpy_of_homolysis_kcal_per_mol": 95.2}
{"bond": "C-N", "radicals_formed": "C#Cc1ccnc([CH2])n1 + [NH2]", "enthalpy_of_homolysis_kcal_per_mol": 76.3}
{"bond": "C-H", "radicals_formed": "[C]#Cc1ccnc(CN)n1 + [H]", "enthalpy_of_homolysis_kcal_per_mol": 133.8}
{"bond": "C-H", "radicals_formed": "C#Cc1[c]cnc(CN)n1 + [H]", "enthalpy_of_homolysis_kcal_per_mol": 115.4}
{"bond": "C-H", "radicals_formed": "C#Cc1c[c]nc(CN)n1 + [H]", "enthalpy_of_homolysis_kcal_per_mol": 106.6}
{"bond": "C-H", "radicals_formed": "C#Cc1ccnc([CH]N)n1 + [H]", "enthalpy_of_homolysis_kcal_per_mol": 75.7}
{"bond": "N-H", "radicals_formed": "C#Cc1ccnc(C[NH])n1 + [H]", "enthalpy_of_homolysis_kcal_per_mol": 100.0}

### C#Cc1ccncn1

{"bond": "C-C", "radicals_formed": "[C]#C + [c]1ccncn1", "enthalpy_of_homolysis_kcal_per_mol": 132.0}
{"bond": "C-H", "radicals_formed": "[C]#Cc1ccncn1 + [H]", "enthalpy_of_homolysis_kcal_per_mol": 133.9}
{"bond": "C-H", "radicals_formed": "C#Cc1[c]cncn1 + [H]", "enthalpy_of_homolysis_kcal_per_mol": 114.9}
{"bond": "C-H", "radicals_formed": "C#Cc1c[c]ncn1 + [H]", "enthalpy_of_homolysis_kcal_per_mol": 107.1}
{"bond": "C-H", "radicals_formed": "C#Cc1ccn[c]n1 + [H]", "enthalpy_of_homolysis_kcal_per_mol": 109.0}